## Computed bond strengths of CCC1CCN(C(=O)O)C(=O)C1 (gas phase, 298.15 K, machine-learned potential, ±2 kJ/mol)

bond: radicals formed | bond dissociation enthalpy (kJ/mol)
C-C: ethyl radical, [CH2]C + O=C(O)N1CC[CH]CC1=O | 365.2
C-C: methyl radical, [CH3] + [CH2]C1CCN(C(=O)O)C(=O)C1 | 377.1
C-H: CCC1[CH]C(=O)N(C(=O)O)CC1 + hydrogen atom, [H] | 387.6
C-H: CCC1C[CH]N(C(=O)O)C(=O)C1 + hydrogen atom, [H] | 395.0
C-H: CC[C]1CCN(C(=O)O)C(=O)C1 + hydrogen atom, [H] | 405.1
C-H: C[CH]C1CCN(C(=O)O)C(=O)C1 + hydrogen atom, [H] | 414.3
C-H: CCC1[CH]CN(C(=O)O)C(=O)C1 + hydrogen atom, [H] | 416.1
C-H: [CH2]CC1CCN(C(=O)O)C(=O)C1 + hydrogen atom, [H] | 423.5
C-N: CCC1CC[N]C(=O)C1 + O=[C]O | 439.4
O-H: CCC1CCN(C([O])=O)C(=O)C1 + hydrogen atom, [H] | 471.4
C-O: CCC1CCN([C]=O)C(=O)C1 + hydroxyl radical, [OH] | 474.8